# Calculated geometry (gas phase, Å, at the energy minimum)

24
C12H11N
H 1.8227 -1.3911 0.2483
C 2.6656 1.8402 2.1845
C -2.6227 -1.3973 -1.7754
H 0.1330 0.5367 -0.8210
C 3.3413 0.0619 0.7155
C -0.9612 -0.5865 0.6851
C -3.7941 -0.7779 -2.3967
H 2.8961 2.7421 2.7339
H -2.8841 -1.7479 -0.7794
H -5.5880 0.2158 -3.3608
C 1.0789 0.1382 1.5526
C -4.7452 -0.2479 -2.9119
N -0.2033 -0.4294 1.7048
C -1.4509 -0.4549 -1.7474
C 1.3927 1.2924 2.2709
H 0.6313 1.7474 2.8885
H 4.6399 1.6473 1.3569
C 3.6462 1.2269 1.4100
H -1.1930 -0.0206 -2.7056
C 2.0630 -0.4808 0.7804
H -1.9108 -1.0746 0.8825
H 4.0989 -0.4280 0.1199
H -2.3488 -2.2821 -2.3553
C -0.7073 -0.1299 -0.6801

Structure: C#CC/C=C\C=N/c1ccccc1